# Conformers, computed (isolated molecules, atoms numbered as in the SMILES, hydrogens last, ±0.4 kJ/mol)

## C#C[C@]1(Br)O[C@H]2CC[C@H](N)C[C@@H]2[C@H]1P(C)C

conformer: shape | ΔE (kJ/mol)
- 1: C8-C9-N10-H24 59°; C12-C13-P14-C15 -90°; O5 on C6 equatorial; N10 on C9 equatorial; C13 on C12 equatorial | 0.00
- 2: C8-C9-N10-H24 -59°; C12-C13-P14-C15 -89°; O5 on C6 equatorial; N10 on C9 equatorial; C13 on C12 equatorial | 1.41
- 3: C8-C9-N10-H24 -65°; C12-C13-P14-C15 171°; O5 on C6 equatorial; N10 on C9 equatorial; C13 on C12 equatorial | 1.66
- 4: C8-C9-N10-H24 59°; C12-C13-P14-C15 18°; O5 on C6 equatorial; N10 on C9 equatorial; C13 on C12 equatorial | 2.92
- 5: C8-C9-N10-H24 61°; C12-C13-P14-C15 155°; O5 on C6 equatorial; N10 on C9 equatorial; C13 on C12 equatorial | 11.12

## C#C[C@]1(Br)O[C@@H]2CC[C@H](N)C[C@@H]2[C@H]1P(C)C

- 1: C8-C9-N10-H24 -60°; C12-C13-P14-C15 -171°; O5 on C6 axial; N10 on C9 equatorial; C13 on C12 equatorial | 0.00
- 2: C8-C9-N10-H24 -60°; C12-C13-P14-C15 -64°; O5 on C6 axial; N10 on C9 equatorial; C13 on C12 equatorial | 5.98
- 3: C8-C9-N10-H24 171°; C12-C13-P14-C15 170° | 9.96
- 4: C8-C9-N10-H24 53°; C12-C13-P14-C15 16° | 10.68
- 5: C8-C9-N10-H24 177°; C12-C13-P14-C15 -90° | 11.42

## Cc1ccc(CC(=O)NC[S@](C)=O)cc1

- 1: C4-C5-C6-C7 -75°; C5-C6-C7-O8 87°; C6-C7-N9-C10 163°; C7-N9-C10-S11 -109°; N9-C10-S11-C12 68° | 0.00
- 2: C4-C5-C6-C7 -82°; C5-C6-C7-O8 -175°; C6-C7-N9-C10 173°; C7-N9-C10-S11 -104°; N9-C10-S11-C12 65° | 1.26
- 3: C4-C5-C6-C7 -88°; C5-C6-C7-O8 -177°; C6-C7-N9-C10 174°; C7-N9-C10-S11 -105°; N9-C10-S11-C12 64° | 1.47
- 4: C4-C5-C6-C7 -119°; C5-C6-C7-O8 -85°; C6-C7-N9-C10 178°; C7-N9-C10-S11 -107°; N9-C10-S11-C12 66° | 6.97
- 5: C4-C5-C6-C7 64°; C5-C6-C7-O8 -108°; C6-C7-N9-C10 -166°; C7-N9-C10-S11 98°; N9-C10-S11-C12 171° | 11.84